Conformers, computed (isolated molecules, atoms numbered as in the SMILES, hydrogens last, ±0.004 eV)

O=C(O)C1=C[C@@H]1Cc1ccccc1

| conformer | shape | ΔE (eV) |
| --- | --- | --- |
| 1 | O1-C2-O3-H14 0°; O1-C2-C4-C5 166°; C5-C6-C7-C8 -33°; C6-C7-C8-C9 92° | 0.000 |
| 2 | O1-C2-O3-H14 0°; O1-C2-C4-C5 -11°; C5-C6-C7-C8 -29°; C6-C7-C8-C9 90° | 0.023 |
| 3 | O1-C2-O3-H14 0°; O1-C2-C4-C5 167°; C5-C6-C7-C8 -163°; C6-C7-C8-C9 59° | 0.035 |
| 4 | O1-C2-O3-H14 0°; O1-C2-C4-C5 -179°; C5-C6-C7-C8 86°; C6-C7-C8-C9 -88° | 0.053 |
| 5 | O1-C2-O3-H14 0°; O1-C2-C4-C5 -1°; C5-C6-C7-C8 86°; C6-C7-C8-C9 -88° | 0.060 |

NNc1ccccc1/C=N/O

| conformer | shape | ΔE (eV) |
| --- | --- | --- |
| 1 | H12-N1-N2-C3 -76°; N1-N2-C3-C4 17°; C7-C8-C9-N10 -179°; C9-N10-O11-H20 178°; hydrogen bond N2-H···N10 1.97 Å | 0.000 |
| 2 | H12-N1-N2-C3 -140°; N1-N2-C3-C4 17°; C7-C8-C9-N10 -179°; C9-N10-O11-H20 178°; hydrogen bond N2-H···N10 1.96 Å | 0.020 |
| 3 | H12-N1-N2-C3 -37°; N1-N2-C3-C4 -15°; C7-C8-C9-N10 28°; C9-N10-O11-H20 -179° | 0.184 |
| 4 | H12-N1-N2-C3 91°; N1-N2-C3-C4 10°; C7-C8-C9-N10 -28°; C9-N10-O11-H20 179° | 0.220 |
| 5 | H12-N1-N2-C3 -25°; N1-N2-C3-C4 115°; C7-C8-C9-N10 -27°; C9-N10-O11-H20 180° | 0.225 |

NNc1ccccc1/C=N\O

| conformer | shape | ΔE (eV) |
| --- | --- | --- |
| 1 | H12-N1-N2-C3 80°; N1-N2-C3-C4 -17°; C7-C8-C9-N10 133°; C9-N10-O11-H20 -178°; hydrogen bond N2-H···O11 1.95 Å | 0.000 |
| 2 | H12-N1-N2-C3 -148°; N1-N2-C3-C4 17°; C7-C8-C9-N10 -133°; C9-N10-O11-H20 176°; hydrogen bond N2-H···O11 1.93 Å | 0.013 |
| 3 | H12-N1-N2-C3 81°; N1-N2-C3-C4 -16°; C7-C8-C9-N10 41°; C9-N10-O11-H20 177° | 0.047 |
| 4 | H12-N1-N2-C3 34°; N1-N2-C3-C4 28°; C7-C8-C9-N10 43°; C9-N10-O11-H20 177° | 0.091 |

CP(C)[SiH2]COC(F)(F)F

| conformer | shape | ΔE (eV) |
| --- | --- | --- |
| 1 | C1-P2-Si4-C5 180°; P2-Si4-C5-O6 -58°; Si4-C5-O6-C7 180°; C5-O6-C7-F8 -180° | 0.000 |
| 2 | C1-P2-Si4-C5 -67°; P2-Si4-C5-O6 58°; Si4-C5-O6-C7 -176°; C5-O6-C7-F8 -178° | 0.004 |
| 3 | C1-P2-Si4-C5 75°; P2-Si4-C5-O6 -178°; Si4-C5-O6-C7 180°; C5-O6-C7-F8 -60° | 0.037 |
| 4 | C1-P2-Si4-C5 -166°; P2-Si4-C5-O6 -59°; Si4-C5-O6-C7 175°; C5-O6-C7-F8 58° | 0.042 |
| 5 | C1-P2-Si4-C5 52°; P2-Si4-C5-O6 -180°; Si4-C5-O6-C7 180°; C5-O6-C7-F8 -60° | 0.053 |

CN(C)C[C@@H](O)C(=O)O

| conformer | shape | ΔE (eV) |
| --- | --- | --- |
| 1 | C1-N2-C4-C5 -81°; N2-C4-C5-O6 175°; C4-C5-O6-H19 135°; C4-C5-C7-O8 -134°; C5-C7-O9-H20 -10°; hydrogen bond O6-H···O8 2.03 Å; hydrogen bond O9-H···N2 1.76 Å | 0.000 |
| 2 | C1-N2-C4-C5 -81°; N2-C4-C5-O6 -38°; C4-C5-O6-H19 20°; C4-C5-C7-O8 51°; C5-C7-O9-H20 1°; hydrogen bond O6-H···N2 1.99 Å; hydrogen bond O9-H···O6 1.91 Å | 0.080 |
| 3 | C1-N2-C4-C5 75°; N2-C4-C5-O6 45°; C4-C5-O6-H19 -24°; C4-C5-C7-O8 65°; C5-C7-O9-H20 -2°; hydrogen bond O6-H···N2 2.05 Å; hydrogen bond O9-H···O6 1.90 Å | 0.085 |
| 4 | C1-N2-C4-C5 86°; N2-C4-C5-O6 -73°; C4-C5-O6-H19 125°; C4-C5-C7-O8 -124°; C5-C7-O9-H20 -180°; hydrogen bond O6-H···O8 2.04 Å | 0.171 |
| 5 | C1-N2-C4-C5 76°; N2-C4-C5-O6 -79°; C4-C5-O6-H19 177°; C4-C5-C7-O8 168°; C5-C7-O9-H20 -7°; hydrogen bond O9-H···N2 1.69 Å | 0.180 |

CN[C@@H]1CCNC[C@@H]1O[C@H]1CC[C@@H]2[C@H](C)[C@@H](NO)CN[C@@H]2O1

| conformer | shape | ΔE (eV) |
| --- | --- | --- |
| 1 | C1-N2-C3-C4 -175°; C7-C8-O9-C10 101°; C8-O9-C10-C11 169°; C14-C16-N17-O18 -169°; C16-N17-O18-H48 -125° | 0.000 |
| 2 | C1-N2-C3-C4 -77°; C7-C8-O9-C10 155°; C8-O9-C10-C11 170°; C14-C16-N17-O18 173°; C16-N17-O18-H48 124°; hydrogen bond N2-H···O9 2.27 Å | 0.022 |
| 3 | C1-N2-C3-C4 -64°; C7-C8-O9-C10 105°; C8-O9-C10-C11 168°; C14-C16-N17-O18 -174°; C16-N17-O18-H48 52° | 0.145 |
| 4 | C1-N2-C3-C4 58°; C7-C8-O9-C10 103°; C8-O9-C10-C11 173°; C14-C16-N17-O18 -77°; C16-N17-O18-H48 -123° | 0.147 |
| 5 | C1-N2-C3-C4 -63°; C7-C8-O9-C10 139°; C8-O9-C10-C11 163°; C14-C16-N17-O18 -172°; C16-N17-O18-H48 53° | 0.150 |